**Reaction thermochemistry (calculated, gas phase, 298.15 K, ±1.8 to 4 kJ/mol)**

| reaction | type | reaction enthalpy (kJ/mol) | Gibbs energy of reaction (kJ/mol) |
| --- | --- | --- | --- |
| N#CCC=CC=C=O + O -> N#CCC(O)CC=C=O | addition of water to the C=C bond | -31 | 16 |
| N#Cc1ccc(C=CC=C=O)cc1 + O[N+](=O)[O-] -> N#Cc1ccc(C=CC=C=O)cc1[N+](=O)[O-] + O | nitration of the aromatic ring with nitric acid | -100 | -93 |
| NC(=O)C=CC=C=O + C=C -> NC(=O)C1C=CC(=O)CC1 | Diels-Alder reaction with ethylene | -178 | -121 |
| O=C=CC=CBr + C=CC=C -> O=C=CC1CC=CCC1Br | Diels-Alder reaction with 1,3-butadiene | -161 | -98 |
| O=C=CC=CC(=O)O + CO -> COC(=O)C=CC=C=O + O | esterification with methanol | -21 | -16 |
| O=C=CC=CC(F)(F)F + O -> O=C=CCC(O)C(F)(F)F | addition of water to the C=C bond | -28 | 21 |
| O=C=CC=CC(F)F + O -> O=C=CC(O)CC(F)F | addition of water to the C=C bond | -38 | 9 |
| O=C=CC=CC1CC1 + BrBr -> O=C=CC(Br)C(Br)C1CC1 | addition of bromine to the C=C bond | -107 | -57 |
| O=C=CC=CC=O + C=C -> O=CC1C=CC(=O)CC1 | Diels-Alder reaction with ethylene | -174 | -117 |
| O=C=CC=CCc1ccccc1 + Br -> O=C=CCC(Br)Cc1ccccc1 | addition of hydrogen bromide to the C=C bond | -65 | -18 |
| O=C=CC=CF + C=C -> O=C1C=CC(F)CC1 | Diels-Alder reaction with ethylene | -204 | -144 |
| O=C=CC=CO + [H][H] -> O=C=CCCO | hydrogenation of the C=C bond | -97 | -60 |